**Conformers, calculated (isolated molecules, atoms numbered as in the SMILES, hydrogens last, ±0.1 kcal/mol)**

**O=Cc1ccc2cccc([N+](=O)[O-])c2c1**

conformer	shape	ΔE (kcal/mol)
1	O1-C2-C3-C4 -1°; C9-C10-N11-O12 34°	0.00
2	O1-C2-C3-C4 -180°; C9-C10-N11-O12 -142°	1.76

**COC(=O)[C@@H]1CNCN[C@@H]1CC(=O)c1ccccc1**

conformer	shape	ΔE (kcal/mol)
1	C1-O2-C3-O4 0°; O2-C3-C5-C6 -179°; N9-C10-C11-C12 64°; C10-C11-C12-O13 -87°; C11-C12-C14-C15 -9°; C3 on C5 equatorial; C11 on C10 axial	0.00
2	C1-O2-C3-O4 4°; O2-C3-C5-C6 -179°; N9-C10-C11-C12 133°; C10-C11-C12-O13 114°; C11-C12-C14-C15 -5°; C3 on C5 equatorial; C11 on C10 axial	0.03
3	C1-O2-C3-O4 1°; O2-C3-C5-C6 -21°; N9-C10-C11-C12 49°; C10-C11-C12-O13 -115°; C11-C12-C14-C15 18°; C3 on C5 equatorial; C11 on C10 axial	0.73
4	C1-O2-C3-O4 -5°; O2-C3-C5-C6 51°; N9-C10-C11-C12 157°; C10-C11-C12-O13 -15°; C11-C12-C14-C15 4°; C3 on C5 equatorial; C11 on C10 axial	1.68

**COc1ccc(C/C(=N\O)C(C)=O)cc1**

conformer	shape	ΔE (kcal/mol)
1	C1-O2-C3-C4 180°; C5-C6-C7-C8 87°; C6-C7-C8-N9 -93°; C8-N9-O10-H23 -179°; C7-C8-C11-C12 -174°	0.00
2	C1-O2-C3-C4 -1°; C5-C6-C7-C8 84°; C6-C7-C8-N9 90°; C8-N9-O10-H23 179°; C7-C8-C11-C12 176°	0.01
3	C1-O2-C3-C4 -179°; C5-C6-C7-C8 87°; C6-C7-C8-N9 91°; C8-N9-O10-H23 178°; C7-C8-C11-C12 175°	0.10
4	C1-O2-C3-C4 -1°; C5-C6-C7-C8 97°; C6-C7-C8-N9 -88°; C8-N9-O10-H23 -180°; C7-C8-C11-C12 -177°	0.11

**NCC(=O)OCOc1ccccc1**

conformer	shape	ΔE (kcal/mol)
1	H14-N1-C2-C3 -58°; N1-C2-C3-O4 -1°; C2-C3-O5-C6 -176°; C3-O5-C6-O7 82°; O5-C6-O7-C8 73°	0.00
2	H14-N1-C2-C3 57°; N1-C2-C3-O4 1°; C2-C3-O5-C6 -179°; C3-O5-C6-O7 177°; O5-C6-O7-C8 78°	1.09
3	H14-N1-C2-C3 -36°; N1-C2-C3-O4 19°; C2-C3-O5-C6 -172°; C3-O5-C6-O7 83°; O5-C6-O7-C8 74°	1.17
4	H14-N1-C2-C3 152°; N1-C2-C3-O4 -17°; C2-C3-O5-C6 -179°; C3-O5-C6-O7 83°; O5-C6-O7-C8 74°	1.53
5	H14-N1-C2-C3 59°; N1-C2-C3-O4 -154°; C2-C3-O5-C6 -175°; C3-O5-C6-O7 84°; O5-C6-O7-C8 73°	1.67

**C[C@@H]1CC[C@@H]2[C@H]1N[C@@H]2N(C)C**

conformer	shape	ΔE (kcal/mol)
1	N7-C8-N9-C10 61°	0.00
2	N7-C8-N9-C10 -177°	0.17
3	N7-C8-N9-C10 62°	0.59
4	N7-C8-N9-C10 -173°	2.37

**C[C@@H]1CC[C@H]2[C@@H]1N[C@@H]2N(C)C**

conformer	shape	ΔE (kcal/mol)
1	N7-C8-N9-C10 -49°	0.00
2	N7-C8-N9-C10 63°	4.80
3	N7-C8-N9-C10 175°	5.71
4	N7-C8-N9-C10 67°	5.81